Bond strengths (computed, isolated molecules, 298.15 K, some bonds left out, from a machine-learned potential, ±2 kJ/mol)

CCCOC(=O)c1cccc(C(=O)O)c1:

bond	radicals formed	bond dissociation enthalpy (kJ/mol)
C-C	methyl radical, [CH3] + [CH2]COC(=O)c1cccc(C(=O)O)c1	381
C-C	ethyl radical, [CH2]C + [CH2]OC(=O)c1cccc(C(=O)O)c1	374
C-O	[CH2]CC + [O]C(=O)c1cccc(C(=O)O)c1	380
C-O	CCC[O] + O=[C]c1cccc(C(=O)O)c1	423
C-C	CCCO[C]=O + O=C(O)c1c[c]ccc1	450
C-C	CCCOC(=O)c1c[c]ccc1 + O=[C]O	447
C-O	CCCOC(=O)c1cccc([C]=O)c1 + hydroxyl radical, [OH]	459
C-H	[CH2]CCOC(=O)c1cccc(C(=O)O)c1 + hydrogen atom, [H]	426
C-H	C[CH]COC(=O)c1cccc(C(=O)O)c1 + hydrogen atom, [H]	417
C-H	CC[CH]OC(=O)c1cccc(C(=O)O)c1 + hydrogen atom, [H]	411
C-H	CCCOC(=O)c1[c]ccc(C(=O)O)c1 + hydrogen atom, [H]	477
C-H	CCCOC(=O)c1c[c]cc(C(=O)O)c1 + hydrogen atom, [H]	474
C-H	CCCOC(=O)c1cc[c]c(C(=O)O)c1 + hydrogen atom, [H]	477
O-H	CCCOC(=O)c1cccc(C([O])=O)c1 + hydrogen atom, [H]	459
C-H	CCCOC(=O)c1[c]c(C(=O)O)ccc1 + hydrogen atom, [H]	480

O=C(CBr)OCS:

bond	radicals formed	bond dissociation enthalpy (kJ/mol)
C-C	O=[C]OCS + [CH2]Br	376
C-Br	[CH2]C(=O)OCS + bromine atom, [Br]	262
C-O	O=[C]CBr + [O]CS	406
C-O	[O]C(=O)CBr + [CH2]S	350
C-S	[CH2]OC(=O)CBr + sulfanyl radical, [SH]	312
C-H	O=C([CH]Br)OCS + hydrogen atom, [H]	389
C-H	O=C(CBr)O[CH]S + hydrogen atom, [H]	406
S-H	O=C(CBr)OC[S] + hydrogen atom, [H]	368

CCCOCCc1ccccc1:

bond	radicals formed	bond dissociation enthalpy (kJ/mol)
C-C	methyl radical, [CH3] + [CH2]COCCc1ccccc1	379
C-C	ethyl radical, [CH2]C + [CH2]OCCc1ccccc1	362
C-O	[CH2]CC + [O]CCc1ccccc1	361
C-O	CCC[O] + [CH2]Cc1ccccc1	363
C-C	[CH2]OCCC + benzyl radical, [CH2]c1ccccc1	314
C-C	[CH2]COCCC + phenyl radical, [c]1ccccc1	434
C-H	[CH2]CCOCCc1ccccc1 + hydrogen atom, [H]	424
C-H	C[CH]COCCc1ccccc1 + hydrogen atom, [H]	418
C-H	CC[CH]OCCc1ccccc1 + hydrogen atom, [H]	400
C-H	CCCO[CH]Cc1ccccc1 + hydrogen atom, [H]	398
C-H	CCCOC[CH]c1ccccc1 + hydrogen atom, [H]	375
C-H	CCCOCCc1[c]cccc1 + hydrogen atom, [H]	470
C-H	CCCOCCc1c[c]ccc1 + hydrogen atom, [H]	470
C-H	CCCOCCc1cc[c]cc1 + hydrogen atom, [H]	472

COC(O)(CS(C)=O)P(C)C:

bond	radicals formed	bond dissociation enthalpy (kJ/mol)
C-O	methoxy radical, C[O] + CP(C)[C](O)CS(C)=O	330
C-O	CO[C](CS(C)=O)P(C)C + hydroxyl radical, [OH]	395
C-C	CO[C](O)P(C)C + [CH2]S(C)=O	360
C-S	[CH2]C(O)(OC)P(C)C + C[S]=O	232
C-S	COC(O)(C[S]=O)P(C)C + methyl radical, [CH3]	234
C-P	CO[C](O)CS(C)=O + C[P]C	265
C-P	COC(O)(CS(C)=O)[P]C + methyl radical, [CH3]	311
C-H	[CH2]OC(O)(CS(C)=O)P(C)C + hydrogen atom, [H]	407
C-H	COC(O)([CH]S(C)=O)P(C)C + hydrogen atom, [H]	416
C-H	[CH2]S(=O)CC(O)(OC)P(C)C + hydrogen atom, [H]	425
C-H	[CH2]P(C)C(O)(CS(C)=O)OC + hydrogen atom, [H]	403